Torsional energies, computed (gas phase, the rest relaxed at each angle, atoms numbered as in the SMILES, hydrogens last, machine-learned potential, ±0.004 eV)

**O=C1CCC[C@@H]1S**

{"c5_c6_s7_h15_angle_degrees": -120, "energy_ev": 0.030}
{"c5_c6_s7_h15_angle_degrees": -60, "energy_ev": 0.080}
{"c5_c6_s7_h15_angle_degrees": 0, "energy_ev": 0.128}
{"c5_c6_s7_h15_angle_degrees": 60, "energy_ev": 0.073}
{"c5_c6_s7_h15_angle_degrees": 120, "energy_ev": 0.133}
{"c5_c6_s7_h15_angle_degrees": 180, "energy_ev": 0.021}

**NC[C@@H]1C=CCC1**

{"n1_c2_c3_c4_angle_degrees": -120, "energy_ev": 0.154}
{"n1_c2_c3_c4_angle_degrees": -60, "energy_ev": 0.005}
{"n1_c2_c3_c4_angle_degrees": 0, "energy_ev": 0.187}
{"n1_c2_c3_c4_angle_degrees": 60, "energy_ev": 0.059}
{"n1_c2_c3_c4_angle_degrees": 120, "energy_ev": 0.238}
{"n1_c2_c3_c4_angle_degrees": 180, "energy_ev": 0.000}

**C1=C[C@@H](C2CCC2)CCC1**

{"c2_c3_c4_c5_angle_degrees": -120, "energy_ev": 0.210}
{"c2_c3_c4_c5_angle_degrees": -60, "energy_ev": 0.042}
{"c2_c3_c4_c5_angle_degrees": 0, "energy_ev": 0.235}
{"c2_c3_c4_c5_angle_degrees": 60, "energy_ev": 0.058}
{"c2_c3_c4_c5_angle_degrees": 120, "energy_ev": 0.191}
{"c2_c3_c4_c5_angle_degrees": 180, "energy_ev": 0.005}